A distorted molecule, computed positions (Å), displacements from the relaxed shape (Å), forces (meV/Å, ±9) and work on the way back, half of force times distance (meV). Atoms in the order of the SMILES, hydrogens last

C#CCc1cc(Cl)[nH]n1

atom x y z dx dy dz Fx Fy Fz work
C1 -2.028 -2.354 -0.423 0.035 0.022 -0.023 -29328 -9407 -4807 561
C2 -1.037 -2.080 -0.275 -0.091 -0.082 -0.123 28482 9463 6640 2092
C3 0.367 -1.532 0.268 -0.032 -0.010 0.102 -4265 1275 -13012 602
C4 0.535 -0.057 0.184 0.010 -0.025 0.124 1405 -149 -2614 153
C5 -0.412 0.830 0.414 0.032 -0.120 0.061 -3304 6649 1396 409
C6 0.248 2.137 0.122 0.034 0.003 -0.003 -3857 -1928 1776 71
Cl7 -0.345 3.707 0.260 -0.040 -0.043 0.008 -165 545 54 8
N8 1.461 1.852 -0.238 -0.007 0.019 0.029 -1872 252 293 -13
N9 1.610 0.598 -0.332 -0.070 0.094 -0.013 2814 -5502 73 358
H10 -3.090 -2.822 -0.576 -0.047 -0.108 0.051 2877 1515 321 141
H11 0.984 -2.006 -0.461 -0.142 -0.028 0.044 1388 -290 286 88
H12 0.545 -1.646 1.135 -0.111 0.194 -0.042 1974 -3350 11348 673
H13 -1.480 0.869 0.823 -0.017 0.053 0.159 1877 -653 -751 93
H14 2.088 2.462 -0.623 -0.107 -0.011 -0.095 1976 1581 -1005 67

Sum of the work: 5303 meV. Energy above the relaxed shape: 4875 meV